# Bond strengths of FCOc1ccn[nH]1 (calculated, isolated molecules, 298.15 K, ±1.9 kJ/mol)

bond: radicals formed | bond dissociation enthalpy (kJ/mol)
- C-O: [CH2]F + [O]c1ccn[nH]1 | 260.8
- N-H: FCOC1=CC=N[N]1 + [H] (hydrogen atom) | 411.2
- C-H: F[CH]Oc1ccn[nH]1 + [H] (hydrogen atom) | 424.0
- C-O: [O]CF + [c]1ccn[nH]1 | 429.7
- C-F: [F] (fluorine atom) + [CH2]Oc1ccn[nH]1 | 484.0
- C-H: FCOc1c[c]n[nH]1 + [H] (hydrogen atom) | 488.8
- C-H: FCOc1[c]cn[nH]1 + [H] (hydrogen atom) | 508.2